# Acidities (calculated, gas phase, 298.15 K, from a machine-learned potential, ±0.019 eV)

## OCC(Cl)C(F)(F)F

ion formed	atom	deprotonation enthalpy (eV)
[O-]CC(Cl)C(F)(F)F	O	15.655

## OCC(Cl)C(F)F

ion formed	atom	deprotonation enthalpy (eV)
[O-]CC(Cl)C(F)F	O	15.535

## OCC(Cl)C1CO1

ion formed	atom	deprotonation enthalpy (eV)
[O-]CC(Cl)C1CO1	O	15.757

## OCC(Cl)Cl

ion formed	atom	deprotonation enthalpy (eV)
[O-]CC(Cl)Cl	O	15.690